Geometry and vibrations (computed, isolated molecules, Å, at the energy minimum)

**CCC(=O)NCC(F)(F)F, C5H8F3NO**

Vibrational wavenumbers, cm⁻¹: 21, 46, 59, 67, 202, 210, 250, 299, 331, 374, 443, 492, 537, 564, 598, 674, 688, 813, 844, 870, 991, 1032, 1077, 1110, 1151, 1194, 1212, 1231, 1295, 1305, 1333, 1393, 1420, 1431, 1474, 1480, 1503, 1514, 1557, 1766, 3040, 3056, 3082, 3082, 3131, 3149, 3152, 3654
Zero-point energy: 360 kJ/mol
Entropy at 298.15 K (vibrations below 60 cm^-1 counted as 60): 431.7 J/(mol K)
Rotational constants (GHz): 3.285, 0.606, 0.582

18
CCC(=O)NCC(F)(F)F
C -2.413 1.713 0.717
C -0.940 1.507 0.407
C -0.624 0.061 0.089
O -1.431 -0.704 -0.398
N 0.659 -0.320 0.379
C 1.160 -1.609 -0.001
C 2.160 -1.503 -1.128
F 2.634 -2.708 -1.453
F 3.208 -0.741 -0.771
F 1.633 -0.959 -2.222
H -2.628 2.771 0.853
H -2.696 1.185 1.625
H -3.025 1.330 -0.095
H -0.312 1.850 1.231
H -0.652 2.088 -0.472
H 1.296 0.361 0.751
H 1.653 -2.112 0.829
H 0.318 -2.208 -0.341

**NNc1c(C(=O)O)c2c(c3cn[nH]c13)[C@@H](/C=N/O)CC[C@@H]2O, C13H15N5O4**

Vibrational wavenumbers, cm⁻¹: 41, 49, 80, 85, 108, 124, 134, 168, 183, 205, 231, 245, 246, 264, 281, 303, 319, 329, 350, 360, 372, 392, 416, 418, 450, 464, 496, 552, 566, 583, 613, 633, 647, 704, 715, 726, 736, 748, 775, 796, 813, 849, 859, 873, 880, 909, 944, 951, 968, 975, 984, 1014, 1031, 1074, 1089, 1102, 1118, 1129, 1146, 1199, 1207, 1222, 1243, 1252, 1268, 1285, 1302, 1312, 1323, 1332, 1356, 1375, 1385, 1395, 1406, 1414, 1425, 1436, 1442, 1448, 1477, 1491, 1494, 1515, 1555, 1624, 1657, 1692, 1697, 1757, 3010, 3031, 3043, 3065, 3093, 3118, 3124, 3248, 3444, 3457, 3504, 3568, 3669, 3800, 3845
Zero-point energy: 769 kJ/mol
Entropy at 298.15 K (vibrations below 60 cm^-1 counted as 60): 578.1 J/(mol K)
Rotational constants (GHz): 0.369, 0.250, 0.170

37
NNc1c(C(=O)O)c2c(c3cn[nH]c13)[C@@H](/C=N/O)CC[C@@H]2O
N 4.139 2.003 0.355
N 2.909 2.158 -0.327
C 1.962 1.178 -0.155
C 1.010 0.834 -1.128
C 1.230 1.408 -2.489
O 1.760 2.487 -2.666
O 0.899 0.680 -3.555
C -0.101 -0.034 -0.813
C -0.224 -0.617 0.431
C 0.805 -0.373 1.370
C 1.066 -0.802 2.700
N 2.176 -0.257 3.170
N 2.639 0.536 2.188
C 1.860 0.492 1.078
C -1.409 -1.454 0.868
C -2.209 -0.666 1.876
N -3.476 -0.607 1.798
O -3.997 0.176 2.841
C -2.243 -1.934 -0.310
C -2.481 -0.776 -1.262
C -1.173 -0.288 -1.849
O -0.635 -1.290 -2.751
H 4.818 1.557 -0.253
H 4.482 2.930 0.569
H 2.923 2.565 -1.254
H 0.518 -0.187 -3.308
H 0.506 -1.482 3.321
H 3.521 1.010 2.260
H -1.007 -2.323 1.401
H -1.685 -0.141 2.672
H -4.941 0.141 2.676
H -1.699 -2.723 -0.829
H -3.186 -2.343 0.044
H -2.969 0.048 -0.740
H -3.142 -1.070 -2.081
H -1.349 0.627 -2.421
H -1.297 -1.464 -3.427

**NNc1c(C(=O)O)c2c(c3cn[nH]c13)[C@@H](/C=N\O)CC[C@H]2O, C13H15N5O4**

Vibrational wavenumbers, cm⁻¹: 39, 43, 59, 75, 98, 108, 124, 171, 185, 193, 212, 218, 235, 246, 256, 268, 292, 317, 324, 345, 366, 408, 417, 437, 456, 476, 512, 532, 549, 572, 586, 610, 633, 662, 672, 704, 715, 728, 753, 774, 792, 821, 849, 862, 876, 900, 908, 947, 955, 975, 1006, 1024, 1045, 1093, 1093, 1108, 1130, 1143, 1147, 1194, 1197, 1207, 1226, 1245, 1261, 1283, 1297, 1316, 1325, 1334, 1348, 1352, 1365, 1379, 1389, 1396, 1415, 1425, 1430, 1443, 1475, 1499, 1502, 1529, 1561, 1629, 1663, 1690, 1697, 1766, 3021, 3034, 3037, 3056, 3083, 3109, 3175, 3250, 3458, 3537, 3572, 3679, 3764, 3833, 3845
Zero-point energy: 768 kJ/mol
Entropy at 298.15 K (vibrations below 60 cm^-1 counted as 60): 590.8 J/(mol K)
Rotational constants (GHz): 0.397, 0.252, 0.164

37
NNc1c(C(=O)O)c2c(c3cn[nH]c13)[C@@H](/C=N\O)CC[C@H]2O
N -2.614 0.669 -3.670
N -2.339 1.373 -2.469
C -1.508 0.728 -1.561
C -0.820 1.417 -0.562
C -1.055 2.880 -0.490
O -1.170 3.620 -1.444
O -1.254 3.334 0.760
C 0.020 0.749 0.392
C 0.087 -0.627 0.425
C -0.656 -1.341 -0.543
C -0.842 -2.720 -0.830
N -1.631 -2.886 -1.880
N -1.970 -1.651 -2.286
C -1.405 -0.681 -1.521
C 0.913 -1.410 1.413
C 2.059 -2.093 0.712
N 2.667 -3.142 1.111
O 2.130 -3.607 2.325
C 1.422 -0.520 2.550
C 1.990 0.760 1.964
C 0.896 1.581 1.304
O 1.467 2.608 0.491
H -1.945 0.930 -4.386
H -3.530 0.960 -3.982
H -2.080 2.342 -2.596
H -1.409 4.283 0.666
H -0.434 -3.579 -0.325
H -2.531 -1.496 -3.103
H 0.288 -2.198 1.838
H 2.438 -1.697 -0.223
H 2.648 -4.399 2.481
H 0.588 -0.285 3.217
H 2.166 -1.060 3.133
H 2.474 1.364 2.734
H 2.746 0.527 1.210
H 0.273 2.038 2.078
H 1.921 3.224 1.071

**C#CCC[C@@H](S)CO, C6H10OS**

Vibrational wavenumbers, cm⁻¹: 42, 74, 148, 180, 206, 244, 263, 327, 361, 387, 447, 504, 564, 627, 646, 655, 821, 873, 889, 954, 1017, 1057, 1096, 1117, 1120, 1206, 1222, 1243, 1303, 1331, 1369, 1381, 1392, 1438, 1483, 1486, 1513, 2174, 2679, 2984, 3029, 3054, 3065, 3078, 3089, 3099, 3463, 3772
Zero-point energy: 386 kJ/mol
Entropy at 298.15 K (vibrations below 60 cm^-1 counted as 60): 404.7 J/(mol K)
Rotational constants (GHz): 2.461, 0.955, 0.861

18
C#CCC[C@@H](S)CO
C 3.217 -0.621 -0.366
C 2.164 -0.590 -0.953
C 0.863 -0.555 -1.617
C -0.292 -0.720 -0.628
C -0.374 0.386 0.414
S -0.738 2.015 -0.317
C -1.386 0.048 1.499
O -1.456 1.019 2.516
H 4.152 -0.647 0.135
H 0.758 0.391 -2.149
H 0.820 -1.351 -2.361
H -1.231 -0.764 -1.183
H -0.178 -1.674 -0.106
H 0.604 0.528 0.880
H -1.910 1.660 -0.863
H -1.087 -0.882 1.983
H -2.367 -0.114 1.035
H -1.560 1.871 2.080

**O=C(NC1CCSCC1)[C@@]12CCCO[C@@H]1C[C@@H]1NCC[C@@H]12, C16H26N2O2S**

Vibrational wavenumbers, cm⁻¹: 5, 27, 47, 65, 78, 84, 121, 136, 164, 182, 196, 237, 238, 268, 277, 316, 351, 354, 373, 384, 403, 422, 443, 459, 468, 478, 538, 606, 653, 657, 681, 706, 711, 742, 755, 781, 795, 800, 810, 815, 845, 856, 883, 897, 919, 928, 939, 946, 950, 959, 968, 986, 1002, 1016, 1020, 1041, 1054, 1063, 1070, 1084, 1099, 1107, 1112, 1140, 1145, 1153, 1167, 1182, 1190, 1204, 1222, 1228, 1239, 1254, 1259, 1270, 1277, 1286, 1299, 1305, 1312, 1316, 1328, 1334, 1347, 1351, 1353, 1364, 1372, 1376, 1378, 1387, 1390, 1402, 1406, 1409, 1468, 1476, 1476, 1479, 1488, 1489, 1502, 1503, 1508, 1519, 1521, 1537, 1719, 3012, 3025, 3030, 3037, 3040, 3042, 3044, 3046, 3052, 3053, 3060, 3064, 3065, 3070, 3088, 3090, 3092, 3097, 3100, 3105, 3110, 3110, 3110, 3123, 3510, 3646
Zero-point energy: 1092 kJ/mol
Entropy at 298.15 K (vibrations below 60 cm^-1 counted as 60): 589.4 J/(mol K)
Rotational constants (GHz): 0.547, 0.174, 0.162

47
O=C(NC1CCSCC1)[C@@]12CCCO[C@@H]1C[C@@H]1NCC[C@@H]12
O -1.964 1.267 -0.017
C -1.032 0.480 0.065
N -1.233 -0.862 0.026
C -2.568 -1.442 -0.043
C -3.156 -1.293 -1.447
C -2.374 -2.061 -2.499
S -2.370 -3.843 -2.193
C -1.697 -3.796 -0.517
C -2.504 -2.897 0.412
C 0.422 0.915 0.264
C 1.326 0.274 -0.801
C 1.087 0.976 -2.132
C 1.543 2.437 -2.002
O 1.681 2.816 -0.641
C 0.524 2.465 0.111
C 0.681 3.015 1.519
C 1.398 1.923 2.287
N 2.829 1.855 1.989
C 3.210 0.453 2.181
C 1.933 -0.415 1.992
C 0.812 0.603 1.753
H -0.448 -1.466 0.188
H -3.201 -0.880 0.646
H -3.171 -0.231 -1.696
H -4.188 -1.650 -1.431
H -2.818 -1.933 -3.485
H -1.343 -1.705 -2.552
H -1.713 -4.823 -0.159
H -0.649 -3.491 -0.565
H -2.077 -2.935 1.418
H -3.523 -3.281 0.473
H 2.371 0.392 -0.511
H 1.143 -0.796 -0.896
H 1.629 0.484 -2.938
H 0.024 0.925 -2.380
H 2.529 2.578 -2.441
H 0.841 3.113 -2.501
H -0.364 2.857 -0.388
H -0.310 3.170 1.947
H 1.215 3.964 1.519
H 1.264 2.007 3.368
H 2.957 2.115 1.018
H 3.595 0.320 3.193
H 4.009 0.186 1.491
H 1.727 -0.988 2.895
H 2.043 -1.131 1.178
H -0.091 0.327 2.301